## Geometry and vibrations (computed, gas phase, Å, at the energy minimum)

### O=C(/C=C\[C@H]1CO1)OCc1ccc(Cl)cc1, C12H11ClO3

Vibrational wavenumbers, cm⁻¹: 14, 29, 43, 57, 69, 105, 133, 201, 220, 268, 281, 304, 326, 366, 405, 416, 437, 473, 532, 612, 642, 670, 718, 734, 743, 821, 835, 843, 846, 851, 865, 920, 949, 968, 986, 1004, 1013, 1024, 1038, 1096, 1119, 1126, 1132, 1159, 1178, 1197, 1219, 1245, 1259, 1270, 1286, 1316, 1347, 1363, 1404, 1441, 1469, 1498, 1526, 1533, 1624, 1648, 1698, 1768, 3090, 3110, 3151, 3164, 3181, 3200, 3206, 3212, 3213, 3216, 3221
Zero-point energy: 5.619 eV
Entropy at 298.15 K (vibrations below 60 cm^-1 counted as 60): 518.2 J/(mol K)
Rotational constants (GHz): 0.908, 0.183, 0.164

27
C12H11ClO3
O 0.6709 1.6786 4.8176
H 0.3541 1.5528 -1.8463
C -1.3073 0.8646 -3.0144
H 0.2212 -0.7643 4.1931
H -0.9261 2.8704 4.0839
H -1.3923 1.2034 4.7069
H -1.8870 -2.3714 -3.8549
C 1.0695 -0.2782 0.8802
C 0.4316 -0.5678 -2.1349
C -1.3886 -1.5208 -3.4149
C 1.6920 -0.7568 -1.3441
C -0.1285 0.6974 -2.2974
C -0.6331 1.8474 4.2799
H 2.3098 -1.5393 -1.7753
H 0.9007 1.8589 2.7054
H 2.2576 0.1690 -1.2779
H 0.7276 -1.9762 2.1943
H -1.7450 1.8430 -3.1441
O 1.0532 0.9020 0.6198
C 0.4564 -0.2092 3.2920
H 0.2203 -2.6571 -2.5807
C 0.7372 -0.8967 2.1780
C 0.4339 1.2517 3.4647
Cl -3.3979 -0.0515 -4.4554
O 1.4044 -1.2306 -0.0109
C -1.9268 -0.2490 -3.5642
C -0.2077 -1.6703 -2.7003

### O=C(/C=C\CCO)OCOC(F)(F)F, C7H9F3O4

Vibrational wavenumbers, cm⁻¹: 17, 28, 49, 53, 106, 123, 152, 157, 231, 239, 280, 308, 361, 404, 449, 476, 496, 508, 538, 612, 641, 675, 712, 782, 831, 863, 871, 914, 983, 1011, 1015, 1049, 1103, 1117, 1140, 1157, 1192, 1212, 1234, 1266, 1276, 1282, 1325, 1333, 1360, 1386, 1438, 1451, 1467, 1495, 1527, 1532, 1694, 1749, 3014, 3055, 3077, 3099, 3116, 3158, 3175, 3209, 3768
Zero-point energy: 4.609 eV
Entropy at 298.15 K (vibrations below 60 cm^-1 counted as 60): 498.1 J/(mol K)
Rotational constants (GHz): 2.050, 0.244, 0.235

23
C7H9F3O4
O 0.2863 1.0486 -0.1114
H 1.8978 1.4439 1.0491
H -1.9262 1.2069 -1.3894
F -5.3977 -0.1876 -1.2637
C -0.2487 0.0098 0.2164
H -0.2769 -1.8996 1.2361
O -3.6381 0.6658 -0.3596
C 3.4602 0.3018 1.0260
H 4.2356 0.8573 0.4902
C 0.3918 -1.1958 0.7630
O 2.5732 1.1792 1.6832
H 2.0418 -2.3789 1.1341
H 2.3243 -0.0062 -0.7651
H 3.9494 -0.2865 1.8029
C 2.7540 -0.6167 0.0268
F -4.0392 0.8966 -2.5351
C -4.1283 0.0872 -1.4762
C -2.2712 0.9749 -0.3847
H -2.1257 1.8217 0.2764
O -1.5809 -0.1605 0.1204
H 3.5056 -1.2693 -0.4204
F -3.4895 -1.0360 -1.7949
C 1.7024 -1.4565 0.6761

### O=C(/C=C/CCO)OC[SiH3], C6H12O3Si

Vibrational wavenumbers, cm⁻¹: 22, 51, 71, 80, 91, 145, 155, 202, 235, 273, 296, 345, 377, 429, 503, 514, 623, 707, 721, 806, 850, 867, 885, 924, 939, 960, 961, 973, 1000, 1022, 1054, 1092, 1131, 1185, 1216, 1245, 1248, 1305, 1315, 1349, 1376, 1386, 1428, 1480, 1482, 1519, 1709, 1783, 2259, 2269, 2272, 3013, 3041, 3049, 3098, 3101, 3115, 3152, 3195, 3817
Zero-point energy: 4.694 eV
Entropy at 298.15 K (vibrations below 60 cm^-1 counted as 60): 470.9 J/(mol K)
Rotational constants (GHz): 2.888, 0.355, 0.340

22
C6H12O3Si
H -5.4824 -1.6914 0.2339
H -2.5699 -2.4101 0.3932
H 1.8202 1.6745 -1.6821
O 2.5716 2.2349 -1.4726
C 1.7970 -0.0936 0.2028
C 3.4938 1.4688 -0.7222
H 3.9196 0.6640 -1.3296
H -2.7945 -1.5810 -1.1320
H 2.0949 -1.0293 -0.2603
C 0.4911 0.1208 0.3815
C -2.7873 -1.4376 -0.0505
H 0.1144 1.0251 0.8392
H 4.2988 2.1493 -0.4550
H 2.4627 1.7018 1.1446
C 2.8674 0.8878 0.5433
H -4.3529 -0.5536 2.0359
Si -4.4145 -0.7321 0.5745
O -1.7461 -0.5051 0.3018
O -0.2524 -1.9472 -0.5678
C -0.4981 -0.9006 -0.0235
H -4.6857 0.5629 -0.0740
H 3.6521 0.3917 1.1190

### O=C(/C=C/CCO)OCc1ccc(F)cc1, C12H13FO3

Vibrational wavenumbers, cm⁻¹: 16, 25, 35, 62, 87, 103, 122, 159, 192, 246, 256, 298, 329, 358, 381, 396, 422, 426, 458, 494, 510, 584, 645, 717, 724, 730, 785, 832, 850, 851, 871, 883, 909, 940, 963, 984, 992, 1009, 1022, 1036, 1048, 1092, 1117, 1131, 1177, 1186, 1216, 1242, 1249, 1267, 1289, 1313, 1322, 1341, 1350, 1370, 1386, 1412, 1427, 1452, 1481, 1497, 1519, 1555, 1645, 1659, 1708, 1774, 3014, 3041, 3089, 3101, 3114, 3150, 3152, 3182, 3197, 3203, 3217, 3219, 3816
Zero-point energy: 6.287 eV
Entropy at 298.15 K (vibrations below 60 cm^-1 counted as 60): 526.3 J/(mol K)
Rotational constants (GHz): 0.855, 0.216, 0.192

29
C12H13FO3
H 0.9992 2.1927 2.1860
C -1.1627 1.6924 0.3082
C 0.2073 -2.7665 -0.8480
H -2.2653 3.5787 2.7238
C 1.3239 -1.6707 -2.6744
H 3.3647 -2.2950 -3.0315
H 1.3132 -0.9543 -3.4852
H -0.1501 4.1973 3.7794
C 2.4589 -3.3231 -1.3926
C -1.3362 3.2911 2.2264
C -0.2239 3.2388 3.2711
H -1.0912 4.0544 1.4879
H -0.4534 2.4756 4.0214
C 0.1846 -1.8387 -1.8885
C 1.3475 -3.5195 -0.5937
C -1.0391 -1.0142 -2.1550
F 3.5640 -4.0472 -1.1532
H -0.6698 -2.8870 -0.2286
H -1.1337 -0.7886 -3.2135
O 1.0445 3.0099 2.6890
C -1.5074 1.9631 1.5696
H -1.9361 -1.5155 -1.8006
H 1.3829 -4.2450 0.2050
O -1.7520 -0.6238 0.3763
C -1.3308 0.3279 -0.2359
H -0.7653 2.4482 -0.3552
O -0.9510 0.2835 -1.5255
C 2.4742 -2.4112 -2.4325
H -1.8968 1.1467 2.1701

### O=C(/C=C\CCO)OCc1ccc(F)cc1, C12H13FO3

Vibrational wavenumbers, cm⁻¹: 14, 32, 38, 43, 80, 120, 129, 173, 196, 241, 272, 302, 316, 367, 392, 412, 423, 429, 474, 491, 527, 600, 645, 706, 726, 739, 782, 805, 832, 836, 850, 872, 905, 961, 980, 983, 1006, 1008, 1031, 1037, 1044, 1078, 1100, 1117, 1174, 1178, 1219, 1244, 1266, 1268, 1289, 1304, 1322, 1329, 1349, 1397, 1402, 1419, 1449, 1452, 1493, 1498, 1516, 1554, 1645, 1659, 1689, 1760, 3044, 3067, 3090, 3100, 3126, 3150, 3158, 3183, 3202, 3206, 3217, 3219, 3841
Zero-point energy: 6.298 eV
Entropy at 298.15 K (vibrations below 60 cm^-1 counted as 60): 523.1 J/(mol K)
Rotational constants (GHz): 1.018, 0.214, 0.197

29
C12H13FO3
H 1.5965 -1.8980 1.2017
C -1.6749 4.0169 0.2355
C -1.0633 -2.0726 0.4978
H 1.4329 -4.7804 0.2337
H 1.4151 -3.3489 -0.8020
O 3.1844 -3.7971 0.1882
H -2.0403 0.9699 -2.3756
C -0.3677 4.2924 0.5945
C -0.5385 -1.0154 -0.3875
C 0.4252 2.3596 -0.5516
O 0.6238 -0.8124 -0.6574
C 0.6912 3.4877 0.2158
H -0.3182 0.5221 -2.3358
H -2.1395 -2.1524 0.5396
C -1.1750 0.8185 -1.7364
C 1.7698 -3.7485 0.1498
H -2.4689 4.6765 0.5516
H 3.5106 -2.9168 -0.0077
H 1.6945 3.7446 0.5205
C -0.8796 2.0495 -0.9326
C -0.2963 -2.8824 1.2401
H 1.2324 1.7050 -0.8476
C -1.9210 2.8864 -0.5334
F -0.1184 5.3837 1.3357
H -0.8152 -3.6160 1.8464
O -1.5543 -0.2839 -0.8840
H 1.5314 -3.3337 2.2366
H -2.9359 2.6530 -0.8267
C 1.1990 -2.9073 1.2910

### O=C(/C=C/CCO)OCc1ccc([N+](=O)[O-])cc1, C12H13NO5

Vibrational wavenumbers, cm⁻¹: 14, 20, 31, 50, 58, 85, 90, 117, 141, 180, 221, 234, 279, 284, 307, 355, 374, 387, 410, 418, 450, 501, 528, 555, 640, 651, 707, 718, 734, 768, 822, 851, 852, 870, 880, 889, 911, 941, 987, 997, 999, 1014, 1023, 1037, 1053, 1091, 1124, 1129, 1133, 1183, 1198, 1216, 1240, 1248, 1289, 1313, 1337, 1342, 1351, 1370, 1387, 1388, 1411, 1426, 1451, 1482, 1497, 1518, 1536, 1587, 1652, 1657, 1708, 1777, 3014, 3042, 3089, 3101, 3115, 3150, 3152, 3188, 3197, 3208, 3236, 3236, 3822
Zero-point energy: 6.573 eV
Entropy at 298.15 K (vibrations below 60 cm^-1 counted as 60): 564.7 J/(mol K)
Rotational constants (GHz): 0.655, 0.168, 0.149

31
C12H13NO5
H -0.2182 -1.9559 -2.8420
O 2.1579 1.3351 -5.3098
H -2.6747 0.6865 4.6002
N 2.7169 1.2971 -4.2238
H -3.7473 2.6771 3.6786
C 0.7495 -2.4576 -0.3726
H -2.3993 -0.9883 1.4123
C -2.7259 0.7894 3.5138
C 1.1070 -0.4348 -3.5553
C 2.3872 -0.6840 -1.0859
H 3.7218 0.8538 -1.8115
O 3.6627 2.0001 -3.9008
C -2.8724 2.2717 3.1759
O -0.4341 -1.9524 0.2738
C -1.4927 0.2217 2.8970
H -0.5332 0.5452 3.2888
C 2.8663 0.2299 -2.0155
H -3.6095 0.2589 3.1594
C 2.2147 0.3346 -3.2334
O -3.0861 2.4862 1.7945
H -2.3319 2.1336 1.3159
H -1.9951 2.8240 3.5273
H 0.6358 -0.3178 -4.5180
C -1.4868 -0.6203 1.8603
H 0.4199 -3.3713 -0.8591
O 0.8930 -0.7851 1.6707
H 2.8623 -0.7737 -0.1198
C -0.2096 -1.0974 1.2925
H 1.4992 -2.6866 0.3808
C 0.6442 -1.3435 -2.6150
C 1.2786 -1.4760 -1.3791